Computed reaction enthalpies from bond strengths (gas phase, 298.15 K, bond dissociation enthalpies in kcal/mol, ±0.5 kcal/mol):

O=[N+]([O-])CO[N+](=O)[O-] + hydrogen, [H][H] → O=[N+]([O-])CO + O=[NH+][O-]: ΔH -36.6 kcal/mol
  broken: O-N in O=[N+]([O-])CO[N+](=O)[O-] 38.1, H-H in hydrogen, [H][H] 104.1
  formed: O-H in O=[N+]([O-])CO 108.4, N-H in O=[NH+][O-] 70.4

NC(=O)NCF + bromine, BrBr → FCBr + NC(=O)NBr: ΔH 21.3 kcal/mol
  broken: C-N in NC(=O)NCF 97.7, Br-Br in bromine, BrBr 46.0
  formed: C-Br in FCBr 69.8, N-Br in NC(=O)NBr 52.6

O=[N+]([O-])c1cncs1 + ammonia, N → Nc1ncsc1[N+](=O)[O-] + hydrogen, [H][H]: ΔH 2.6 kcal/mol
  broken: C-H in O=[N+]([O-])c1cncs1 116.6, N-H in ammonia, N 107.2
  formed: C-N in Nc1ncsc1[N+](=O)[O-] 117.1, H-H in hydrogen, [H][H] 104.1

C#Cc1cccc(N)n1 + hydrogen fluoride, F → fluoroacetylene, C#CF + 2-aminopyridine, Nc1ccccn1: ΔH 32.8 kcal/mol
  broken: C-C in C#Cc1cccc(N)n1 133.5, F-H in hydrogen fluoride, F 136.3
  formed: C-F in fluoroacetylene, C#CF 129.6, C-H in 2-aminopyridine, Nc1ccccn1 107.4

O=C1CCC([N+](=O)[O-])O1 + hydrogen peroxide, OO → water, O + O=C1OC([N+](=O)[O-])CC1O: ΔH -61.8 kcal/mol
  broken: H-C in O=C1CCC([N+](=O)[O-])O1 96.2, O-O in hydrogen peroxide, OO 50.1
  formed: H-O in water, O 118.6, C-O in O=C1OC([N+](=O)[O-])CC1O 89.5